Calculated conformers (isolated molecules, atoms numbered as in the SMILES, hydrogens last, ±0.004 eV)

C[C@@]12S[C@@H]([C@H](c3cncnn3)C(F)(F)F)N[C@H]1OS[C@@H]2C(N)=O:

| conformer | shape | ΔE (eV) |
| --- | --- | --- |
| 1 | S3-C4-C5-C6 52°; C4-C5-C6-C7 -92°; C4-C5-C12-F13 176°; S19-C20-C21-N22 -21°; C20-C21-N22-H34 176° | 0.000 |
| 2 | S3-C4-C5-C6 -58°; C4-C5-C6-C7 137°; C4-C5-C12-F13 51°; S19-C20-C21-N22 -22°; C20-C21-N22-H34 15° | 0.120 |
| 3 | S3-C4-C5-C6 -50°; C4-C5-C6-C7 144°; C4-C5-C12-F13 -60°; S19-C20-C21-N22 -17°; C20-C21-N22-H34 178° | 0.132 |
| 4 | S3-C4-C5-C6 55°; C4-C5-C6-C7 -79°; C4-C5-C12-F13 58°; S19-C20-C21-N22 -18°; C20-C21-N22-H34 12° | 0.149 |
| 5 | S3-C4-C5-C6 -43°; C4-C5-C6-C7 -51°; C4-C5-C12-F13 63°; S19-C20-C21-N22 -17°; C20-C21-N22-H34 11° | 0.177 |

C[C@@]12S[C@H]([C@@H](c3cncnn3)C(F)(F)F)N[C@@H]1OS[C@@H]2C(N)=O:

| conformer | shape | ΔE (eV) |
| --- | --- | --- |
| 1 | S3-C4-C5-C6 38°; C4-C5-C6-C7 61°; C4-C5-C12-F13 178°; S19-C20-C21-N22 -10°; C20-C21-N22-H34 -168° | 0.000 |
| 2 | S3-C4-C5-C6 -61°; C4-C5-C6-C7 71°; C4-C5-C12-F13 56°; S19-C20-C21-N22 -5°; C20-C21-N22-H34 -175° | 0.059 |
| 3 | S3-C4-C5-C6 36°; C4-C5-C6-C7 61°; C4-C5-C12-F13 -59°; S19-C20-C21-N22 -12°; C20-C21-N22-H34 -169° | 0.099 |
| 4 | S3-C4-C5-C6 -60°; C4-C5-C6-C7 75°; C4-C5-C12-F13 57°; S19-C20-C21-N22 133°; C20-C21-N22-H34 169°; hydrogen bond N16-H···O23 2.05 Å | 0.125 |
| 5 | S3-C4-C5-C6 51°; C4-C5-C6-C7 -142°; C4-C5-C12-F13 -172°; S19-C20-C21-N22 136°; C20-C21-N22-H34 8°; hydrogen bond N16-H···O23 2.25 Å | 0.163 |

C[C@@]12S[C@@H](OC[C@@]3(N)CCS[C@H]3N)C[C@H]1C[C@@H](Cl)OCO[C@@H]2CO:

| conformer | shape | ΔE (eV) |
| --- | --- | --- |
| 1 | S3-C4-O5-C6 -70°; C4-O5-C6-C7 -165°; O5-C6-C7-N8 -163°; C6-C7-N8-H31 75°; S11-C12-N13-H38 -55° | 0.000 |
| 2 | S3-C4-O5-C6 -165°; C4-O5-C6-C7 176°; O5-C6-C7-N8 -54°; C6-C7-N8-H31 50°; S11-C12-N13-H38 46° | 0.002 |
| 3 | S3-C4-O5-C6 -168°; C4-O5-C6-C7 -176°; O5-C6-C7-N8 65°; C6-C7-N8-H31 -172°; S11-C12-N13-H38 60° | 0.012 |
| 4 | S3-C4-O5-C6 -74°; C4-O5-C6-C7 171°; O5-C6-C7-N8 65°; C6-C7-N8-H31 -168°; S11-C12-N13-H38 175° | 0.015 |
| 5 | S3-C4-O5-C6 65°; C4-O5-C6-C7 -155°; O5-C6-C7-N8 -54°; C6-C7-N8-H31 -63°; S11-C12-N13-H38 -69° | 0.024 |

C[C@@]12S[C@@H](OC[C@]3(N)CCS[C@@H]3N)C[C@@H]1C[C@@H](Cl)OCO[C@H]2CO:

| conformer | shape | ΔE (eV) |
| --- | --- | --- |
| 1 | S3-C4-O5-C6 66°; C4-O5-C6-C7 -153°; O5-C6-C7-N8 66°; C6-C7-N8-H31 64°; S11-C12-N13-H38 -42°; hydrogen bond O24-H···O21 2.21 Å | 0.000 |
| 2 | S3-C4-O5-C6 -73°; C4-O5-C6-C7 179°; O5-C6-C7-N8 65°; C6-C7-N8-H31 -54°; S11-C12-N13-H38 79° | 0.004 |
| 3 | S3-C4-O5-C6 -67°; C4-O5-C6-C7 173°; O5-C6-C7-N8 70°; C6-C7-N8-H31 -169°; S11-C12-N13-H38 -176° | 0.056 |
| 4 | S3-C4-O5-C6 -171°; C4-O5-C6-C7 -174°; O5-C6-C7-N8 -56°; C6-C7-N8-H31 -65°; S11-C12-N13-H38 -41°; hydrogen bond O24-H···O19 1.86 Å | 0.103 |

C[C@@]12S[C@@H](OC[C@]3(N)CCS[C@H]3N)C[C@H]1C[C@H](Cl)OCO[C@H]2CO:

| conformer | shape | ΔE (eV) |
| --- | --- | --- |
| 1 | S3-C4-O5-C6 -69°; C4-O5-C6-C7 174°; O5-C6-C7-N8 177°; C6-C7-N8-H31 -62°; S11-C12-N13-H38 40°; hydrogen bond O24-H···O21 2.20 Å | 0.000 |
| 2 | S3-C4-O5-C6 -67°; C4-O5-C6-C7 171°; O5-C6-C7-N8 62°; C6-C7-N8-H31 -74°; S11-C12-N13-H38 170° | 0.062 |
| 3 | S3-C4-O5-C6 -169°; C4-O5-C6-C7 -176°; O5-C6-C7-N8 61°; C6-C7-N8-H31 -174°; S11-C12-N13-H38 -57° | 0.080 |
| 4 | S3-C4-O5-C6 -70°; C4-O5-C6-C7 -180°; O5-C6-C7-N8 -55°; C6-C7-N8-H31 -80°; S11-C12-N13-H38 38°; hydrogen bond N13-H···N8 2.29 Å | 0.101 |
| 5 | S3-C4-O5-C6 -102°; C4-O5-C6-C7 81°; O5-C6-C7-N8 43°; C6-C7-N8-H31 52°; S11-C12-N13-H38 44° | 0.128 |

C[C@@]12SCC[C@@]1(O)[C@@H](C(=O)OC[N+](=O)[O-])C[C@H]2C(F)F:

| conformer | shape | ΔE (eV) |
| --- | --- | --- |
| 1 | C5-C6-O7-H28 -72°; C6-C8-C9-O10 118°; C8-C9-O11-C12 -178°; C9-O11-C12-N13 -77°; O11-C12-N13-O14 179° | 0.000 |
| 2 | C5-C6-O7-H28 -72°; C6-C8-C9-O10 -5°; C8-C9-O11-C12 -173°; C9-O11-C12-N13 78°; O11-C12-N13-O14 175° | 0.051 |
| 3 | C5-C6-O7-H28 -72°; C6-C8-C9-O10 119°; C8-C9-O11-C12 -178°; C9-O11-C12-N13 -79°; O11-C12-N13-O14 1° | 0.074 |
| 4 | C5-C6-O7-H28 -73°; C6-C8-C9-O10 113°; C8-C9-O11-C12 -174°; C9-O11-C12-N13 79°; O11-C12-N13-O14 -4° | 0.076 |